Calculated proton affinities (isolated molecules, 298.15 K, ±0.5 kcal/mol)

**C#CC1CN1[Si](C)(C)C**

ion formed: atom | proton affinity (kcal/mol)
C#CC1C[NH+]1[Si](C)(C)C: N | 228.5

**O=C(CCc1ccccc1)OCF**

[OH+]=C(CCc1ccccc1)OCF: O | 200.4

**CC(=O)c1ncc(C=O)cn1**

CC(=O)c1ncc(C=O)c[nH+]1: N | 213.4
CC(=[OH+])c1ncc(C=O)cn1: O | 203.4
CC(=O)c1ncc(C=[OH+])cn1: O | 184.7

**CCc1ccc(N)[nH]1**

CCc1ccc([NH3+])[nH]1: N | 209.7

**CC(=O)OC1CCN(N)CC1**

CC(=O)OC1CC[NH+](N)CC1: N | 224.8
CC(=O)OC1CCN([NH3+])CC1: N | 217.7
CC(=[OH+])OC1CCN(N)CC1: O | 201.1

**NCCC(=O)NCC(=O)O**

[NH3+]CCC(=O)NCC(=O)O: N | 229.6

**Cc1cc(N(C)C)on1**

Cc1cc(N(C)C)o[nH+]1: N | 225.0
Cc1cc([NH+](C)C)on1: N | 209.2